Reaction thermochemistry, calculated (isolated molecules, 298.15 K, ±0.7 kcal/mol)

{"reaction": "COC(N)C(=O)OC[N+](=O)[O-] + 3 hydrogen, [H][H] -> COC(N)C(=O)OCN + 2 water, O", "type": "reduction of the nitro group with hydrogen", "heat_of_reaction_kcal_per_mol": -110.8}
{"reaction": "COC(N)C(=O)OC[N+](=O)[O-] + methane, C -> COC(C)N + O=COC[N+](=O)[O-]", "type": "exchange of groups with methane", "heat_of_reaction_kcal_per_mol": 6.1}
{"reaction": "COc1ccc(C(F)(F)F)s1 + chlorine, ClCl -> COc1cc(Cl)c(C(F)(F)F)s1 + hydrogen chloride, Cl", "type": "chlorination of the aromatic ring", "heat_of_reaction_kcal_per_mol": -25.8}
{"reaction": "COc1ccc(C(F)(F)F)s1 + nitric acid, O[N+](=O)[O-] -> COc1cc([N+](=O)[O-])c(C(F)(F)F)s1 + water, O", "type": "nitration of the aromatic ring with nitric acid", "heat_of_reaction_kcal_per_mol": -23.3}
{"reaction": "C=CCN(C)C(=O)CC(N)=O + water, O -> CN(CCCO)C(=O)CC(N)=O", "type": "addition of water to the C=C bond", "heat_of_reaction_kcal_per_mol": -11.5}
{"reaction": "C=CCN(C)C(=O)CC(N)=O + chlorine, ClCl -> C=CCN(C)C(=O)C(Cl)C(N)=O + hydrogen chloride, Cl", "type": "chlorination of a saturated carbon", "heat_of_reaction_kcal_per_mol": -23.3}
{"reaction": "NCC([SiH3])Cc1ccc(Cl)cc1 + chlorine, ClCl -> NC(Cl)C([SiH3])Cc1ccc(Cl)cc1 + hydrogen chloride, Cl", "type": "chlorination of a saturated carbon", "heat_of_reaction_kcal_per_mol": -37.3}
{"reaction": "NCC([SiH3])Cc1ccc(Cl)cc1 + nitric acid, O[N+](=O)[O-] -> NCC([SiH3])Cc1ccc(Cl)cc1[N+](=O)[O-] + water, O", "type": "nitration of the aromatic ring with nitric acid", "heat_of_reaction_kcal_per_mol": -27.1}